**Bond strengths, calculated (isolated molecules, 298.15 K, ±2 kJ/mol)**

**CCCc1nc(F)no1**

| bond | radicals formed | bond dissociation enthalpy (kJ/mol) |
| --- | --- | --- |
| C-C | [CH3] + [CH2]Cc1nc(F)no1 | 379.1 |
| C-C | [CH2]C + [CH2]c1nc(F)no1 | 337.1 |
| C-C | [CH2]CC + Fc1n[c]on1 | 483.6 |
| C-F | CCCc1n[c]no1 + [F] | 545.6 |
| C-H | [CH2]CCc1nc(F)no1 + [H] | 426.7 |
| C-H | C[CH]Cc1nc(F)no1 + [H] | 417.0 |
| C-H | CC[CH]c1nc(F)no1 + [H] | 375.2 |

**CCCc1nn[nH]n1**

| bond | radicals formed | bond dissociation enthalpy (kJ/mol) |
| --- | --- | --- |
| C-C | [CH3] + [CH2]Cc1nn[nH]n1 | 378.9 |
| C-C | [CH2]C + [CH2]c1nn[nH]n1 | 339.5 |
| C-C | [CH2]CC + [c]1nn[nH]n1 | 481.0 |
| C-H | [CH2]CCc1nn[nH]n1 + [H] | 425.0 |
| C-H | C[CH]Cc1nn[nH]n1 + [H] | 416.5 |
| C-H | CC[CH]c1nn[nH]n1 + [H] | 382.5 |
| N-H | CCCC1=N[N]N=N1 + [H] | 456.3 |